Electron affinities of radicals, computed (isolated molecules, 298.15 K, ±3 kJ/mol)

radical	anion	electron affinity (kJ/mol)
COc1ccccc1N[NH]	COc1ccccc1N[NH-]	47.5
COc1ccccc1[N]N	COc1ccccc1[N-]N	116.4
[CH2]C(=O)C=Cc1ccccc1OC	[CH2-]C(=O)C=Cc1ccccc1OC	197.1
COc1ccccc1[CH]C(=O)c1cncc2ccccc12	COc1ccccc1[CH-]C(=O)c1cncc2ccccc12	221.0
COc1ccnnc1[N]C(=O)c1cc[nH]c1C	COc1ccnnc1[N-]C(=O)c1cc[nH]c1C	274.9
COc1ccnnc1NC(=O)C1=C(C)[N]C=C1	COc1ccnnc1NC(=O)c1cc[n-]c1C	275.1
[CH2]S(=O)(=O)c1cnnnc1C#Cc1cnccc1OC	[CH2-]S(=O)(=O)c1cnnnc1C#Cc1cnccc1OC	311.6